Calculated vibrations (isolated molecules, harmonic):

NNc1cn[nH]n1, C2H5N5:

Frequencies (harmonic, cm-1): 104, 226, 242, 360, 429, 480, 619, 699, 725, 815, 833, 970, 985, 1036, 1159, 1186, 1209, 1266, 1347, 1380, 1404, 1479, 1546, 1597, 1704, 3279, 3459, 3558, 3598, 3700
Zero-point energy: 248 kJ/mol
Entropy at 298.15 K (vibrations below 60 cm^-1 counted as 60): 327.4 J/(mol K)
Rotational constants (GHz): 7.997, 2.078, 1.670

ClC/C=C/[C@H]1C[C@H]1c1ccc(Cl)cc1, C12H12Cl2:

Frequencies (harmonic, cm-1): 18, 28, 55, 78, 107, 141, 175, 204, 268, 303, 316, 356, 414, 416, 434, 489, 516, 554, 640, 645, 715, 735, 771, 834, 841, 844, 851, 869, 922, 937, 966, 984, 988, 1005, 1035, 1067, 1075, 1108, 1119, 1120, 1130, 1160, 1194, 1194, 1223, 1256, 1276, 1299, 1307, 1325, 1331, 1398, 1424, 1427, 1491, 1498, 1534, 1615, 1647, 1719, 3090, 3141, 3142, 3148, 3150, 3165, 3172, 3184, 3185, 3211, 3213, 3235
Zero-point energy: 541 kJ/mol
Entropy at 298.15 K (vibrations below 60 cm^-1 counted as 60): 491.3 J/(mol K)
Rotational constants (GHz): 0.644, 0.282, 0.209

ClC/C=C/[C@H]1C[C@@H]1c1ccc(Cl)cc1, C12H12Cl2:

Frequencies (harmonic, cm-1): 15, 27, 52, 63, 106, 143, 164, 193, 270, 286, 314, 370, 387, 415, 442, 484, 492, 527, 640, 647, 717, 729, 780, 832, 843, 846, 866, 904, 928, 957, 967, 973, 984, 985, 1036, 1071, 1099, 1106, 1116, 1120, 1124, 1158, 1194, 1210, 1228, 1250, 1274, 1296, 1302, 1324, 1329, 1370, 1424, 1442, 1491, 1500, 1536, 1616, 1648, 1719, 3089, 3126, 3142, 3145, 3149, 3166, 3169, 3182, 3188, 3212, 3213, 3236
Zero-point energy: 540 kJ/mol
Entropy at 298.15 K (vibrations below 60 cm^-1 counted as 60): 496.0 J/(mol K)
Rotational constants (GHz): 1.169, 0.166, 0.148

ClC/C=C\[C@H]1C[C@@H]1c1ccc(Cl)cc1, C12H12Cl2:

Frequencies (harmonic, cm-1): 10, 19, 50, 55, 107, 149, 187, 241, 271, 289, 327, 368, 401, 415, 461, 510, 533, 572, 638, 654, 702, 725, 786, 800, 833, 838, 859, 887, 926, 946, 963, 976, 980, 992, 1032, 1033, 1068, 1096, 1109, 1121, 1129, 1153, 1201, 1211, 1224, 1246, 1283, 1285, 1304, 1328, 1340, 1404, 1442, 1466, 1501, 1505, 1537, 1620, 1649, 1703, 3107, 3141, 3142, 3164, 3166, 3177, 3180, 3181, 3187, 3211, 3212, 3235
Zero-point energy: 542 kJ/mol
Entropy at 298.15 K (vibrations below 60 cm^-1 counted as 60): 490.9 J/(mol K)
Rotational constants (GHz): 1.054, 0.190, 0.174

O=C(Nc1ccccc1/C=N/O)C1CCCCC1, C14H18N2O2:

Frequencies (harmonic, cm-1): 13, 36, 56, 61, 100, 127, 162, 165, 202, 225, 235, 255, 302, 330, 344, 363, 375, 389, 439, 442, 483, 485, 510, 562, 598, 658, 691, 740, 756, 768, 773, 801, 805, 850, 868, 893, 902, 909, 915, 944, 962, 969, 982, 1004, 1007, 1054, 1055, 1068, 1071, 1094, 1124, 1140, 1159, 1179, 1198, 1223, 1225, 1269, 1282, 1290, 1302, 1305, 1324, 1334, 1340, 1352, 1371, 1377, 1388, 1391, 1415, 1448, 1487, 1489, 1491, 1493, 1498, 1511, 1516, 1587, 1635, 1661, 1675, 1759, 3003, 3013, 3015, 3024, 3024, 3046, 3072, 3076, 3077, 3081, 3094, 3119, 3178, 3192, 3212, 3257, 3488, 3839
Zero-point energy: 801 kJ/mol
Entropy at 298.15 K (vibrations below 60 cm^-1 counted as 60): 540.9 J/(mol K)
Rotational constants (GHz): 0.688, 0.239, 0.186

CC(=O)[C@H](O)Sc1nc(Cl)n(C(=O)O)c1N, C7H8ClN3O4S:

Frequencies (harmonic, cm-1): 34, 42, 58, 72, 96, 135, 146, 161, 183, 211, 235, 259, 317, 328, 353, 361, 386, 400, 424, 458, 470, 507, 572, 609, 644, 656, 672, 695, 748, 762, 768, 790, 856, 960, 972, 1002, 1034, 1051, 1110, 1180, 1192, 1233, 1242, 1256, 1269, 1305, 1339, 1392, 1402, 1438, 1474, 1484, 1498, 1519, 1611, 1666, 1764, 1884, 3045, 3049, 3127, 3165, 3197, 3466, 3549, 3598
Zero-point energy: 436 kJ/mol
Entropy at 298.15 K (vibrations below 60 cm^-1 counted as 60): 530.6 J/(mol K)
Rotational constants (GHz): 0.663, 0.326, 0.270